Electron affinities of radicals, calculated (gas phase, 298.15 K, from a machine-learned potential, ±0.5 kcal/mol)

radical: anion | electron affinity (kcal/mol)
- [S]c1ccc(Br)nc1: [S-]c1ccc(Br)nc1 | 66.2